**Proton affinities, calculated (isolated molecules, 298.15 K, machine-learned potential, ±2 kJ/mol)**

**O=S(=O)(CCc1ccccc1)NCCl**

ion formed: atom | proton affinity (kJ/mol)
- O=S(=[OH+])(CCc1ccccc1)NCCl: O | 805.5

**CSC=NO**

- CSC=[NH+]O: N | 866.7
- C[SH+]C=NO: S | 788.9
- CSC=N[OH2+]: O | 757.4

**CCOc1c(CCc2cnoc2Cl)nnc(C=NO)c1CCO**

- CCOc1c(CCc2cnoc2Cl)n[nH+]c(C=NO)c1CCO: N | 980.5
- CCOc1c(CCc2cnoc2Cl)[nH+]nc(C=NO)c1CCO: N | 953.4
- CCOc1c(CCc2cnoc2Cl)nnc(C=[NH+]O)c1CCO: N | 941.5
- CCOc1c(CCc2c[nH+]oc2Cl)nnc(C=NO)c1CCO: N | 936.5
- CC[OH+]c1c(CCc2cnoc2Cl)nnc(C=NO)c1CCO: O | 840.6

**N#Cc1ccc2ccc(CN)cc2n1**

- N#Cc1ccc2ccc(CN)cc2[nH+]1: N | 920.4
- N#Cc1ccc2ccc(C[NH3+])cc2n1: N | 898.2
- [NH+]#Cc1ccc2ccc(CN)cc2n1: N | 824.1

**C#CC1CCN(C(=O)OC)CC1**

- C#CC1CCN(C(=[OH+])OC)CC1: O | 888.9
- C#CC1CCN(C(=O)[OH+]C)CC1: O | 766.9